# Conformers (computed, isolated molecules, atoms numbered as in the SMILES, hydrogens last, ±0.4 kJ/mol)

## CC(=O)OC[C@H](CC=O)B(O)O

conformer,shape,energy above the lowest (kJ/mol)
1,C1-C2-O4-C5 -177°; C2-O4-C5-C6 -179°; O4-C5-C6-C7 67°; C5-C6-C7-C8 -64°; C6-C7-C8-O9 -77°; hydrogen bond O12-H···O9 1.84 Å,0.00
2,C1-C2-O4-C5 -175°; C2-O4-C5-C6 -111°; O4-C5-C6-C7 -169°; C5-C6-C7-C8 158°; C6-C7-C8-O9 4°; hydrogen bond O11-H···O9 1.97 Å; hydrogen bond O12-H···O3 1.92 Å,3.93
3,C1-C2-O4-C5 180°; C2-O4-C5-C6 82°; O4-C5-C6-C7 -177°; C5-C6-C7-C8 66°; C6-C7-C8-O9 -123°,6.39

## Cc1ccc([C@H]2C[N@]2[C@H]2CO2)cc1

conformer,shape,energy above the lowest (kJ/mol)
1,C4-C5-C6-C7 127°; C7-N8-C9-C10 -121°,0.00
2,C4-C5-C6-C7 -52°; C7-N8-C9-C10 -122°,0.04
3,C4-C5-C6-C7 126°; C7-N8-C9-C10 -122°,0.09
4,C4-C5-C6-C7 -57°; C7-N8-C9-C10 121°,12.32
5,C4-C5-C6-C7 -50°; C7-N8-C9-C10 -3°,16.66

## Cc1ccc([C@H]2C[N@@]2[C@H]2CO2)cc1

conformer,shape,energy above the lowest (kJ/mol)
1,C4-C5-C6-C7 32°; C7-N8-C9-C10 -175°,0.00
2,C4-C5-C6-C7 31°; C7-N8-C9-C10 -176°,0.03
3,C4-C5-C6-C7 -156°; C7-N8-C9-C10 -173°,0.18
4,C4-C5-C6-C7 31°; C7-N8-C9-C10 65°,13.03

## CC#C[C@H]1N[C@@H]1C

conformer,shape,energy above the lowest (kJ/mol)
1,differs in other angles,0.00
2,differs in other angles,7.36

## CC(C)(C)[C@]12CCCC[C@H]1CCCCOC2

conformer,shape,energy above the lowest (kJ/mol)
1,C1-C2-C5-C6 36°; C2 on C5 axial; C16 on C5 equatorial; C11 on C10 axial,0.00
2,C1-C2-C5-C6 -38°; C2 on C5 axial; C16 on C5 equatorial; C11 on C10 axial,8.03
3,C1-C2-C5-C6 -80°; C2 on C5 axial; C16 on C5 equatorial; C11 on C10 axial,11.33
4,C1-C2-C5-C6 -47°,14.50
5,C1-C2-C5-C6 -69°,30.76

## CC(C)[C@H]1CC[C@H]2CCCCC[C@H](B(O)O)[C@H]21

conformer,shape,energy above the lowest (kJ/mol)
1,C1-C2-C4-C5 -179°; C12-C13-B14-O15 -19°; C13-B14-O15-H42 -3°; C13-B14-O16-H43 2°,0.00
2,C1-C2-C4-C5 58°; C12-C13-B14-O15 -41°; C13-B14-O15-H42 177°; C13-B14-O16-H43 3°,4.83
3,C1-C2-C4-C5 -177°; C12-C13-B14-O15 -22°; C13-B14-O15-H42 177°; C13-B14-O16-H43 -179°,4.92
4,C1-C2-C4-C5 47°; C12-C13-B14-O15 97°; C13-B14-O15-H42 -174°; C13-B14-O16-H43 175°,5.52
5,C1-C2-C4-C5 57°; C12-C13-B14-O15 -40°; C13-B14-O15-H42 -3°; C13-B14-O16-H43 3°,13.16